Computed heats of reaction (gas phase, 298.15 K, ±2 kJ/mol)

reaction,type,ΔH (kJ/mol),ΔG (kJ/mol),log10 K
CC(=O)OCC=N + ClCl (chlorine) ⇌ CC(=O)OC(Cl)C=N + Cl (hydrogen chloride),chlorination of a saturated carbon,-120.2,-118.2,20.7
CC(=O)OCC=N + O (water) ⇌ CC(=O)O (acetic acid) + N=CCO,hydrolysis of the C(=O)-O bond,0.9,-2.4,0.4
CC(=O)OCC=N + C (methane) ⇌ C=N + CCOC(C)=O (ethyl acetate),exchange of groups with methane,24.0,16.4,-2.9
CC(=O)OCC=N + [H][H] (hydrogen) ⇌ CC(=O)OCCN,hydrogenation of the C=N bond,-104.0,-68.2,12.0
CC(C)C(=N)CCC#N + C (methane) ⇌ CC(C)C=N + CCCC#N,exchange of groups with methane,30.1,20.9,-3.7
CC(C)C(=N)CCC#N + C (methane) ⇌ CC#N (acetonitrile) + CCC(=N)C(C)C,exchange of groups with methane,12.8,8.4,-1.5
CC(C)C(=N)CCC#N + ClCl (chlorine) ⇌ CC(C)C(=N)C(Cl)CC#N + Cl (hydrogen chloride),chlorination of a saturated carbon,-116.1,-111.6,19.5
CC(C)C(=N)CCC#N + ClCl (chlorine) ⇌ CC(C)C(=N)CC(Cl)C#N + Cl (hydrogen chloride),chlorination of a saturated carbon,-100.2,-96.3,16.9
CC(C)CC(=N)C#N + ClCl (chlorine) ⇌ CC(C)C(Cl)C(=N)C#N + Cl (hydrogen chloride),chlorination of a saturated carbon,-115.9,-111.8,19.6
CC(C)CC(=N)C#N + C (methane) ⇌ CC#N (acetonitrile) + CC(C)CC=N,exchange of groups with methane,7.8,1.9,-0.3
CC(C)CC(=N)C#N + C (methane) ⇌ CC (ethane) + CCCC(=N)C#N,exchange of groups with methane,19.2,14.8,-2.6
CC(C)CC(=N)C#N + O (water) ⇌ CC(C)CC(=N)C(N)=O,addition of water to the C≡N bond,-96.1,-47.8,8.4